## Conformers (calculated, isolated molecules, atoms numbered as in the SMILES, hydrogens last, ±0.4 kJ/mol)

### COC(=O)N1CC[C@H](S)C1

{"conformer": "1", "shape": "C1-O2-C3-O4 0°; O2-C3-N5-C6 177°; C7-C8-S9-H19 -59°", "relative_energy_kj_per_mol": 0.0}
{"conformer": "2", "shape": "C1-O2-C3-O4 -1°; O2-C3-N5-C6 -1°; C7-C8-S9-H19 -60°", "relative_energy_kj_per_mol": 0.6}
{"conformer": "3", "shape": "C1-O2-C3-O4 0°; O2-C3-N5-C6 3°; C7-C8-S9-H19 -69°", "relative_energy_kj_per_mol": 0.7}
{"conformer": "4", "shape": "C1-O2-C3-O4 0°; O2-C3-N5-C6 -179°; C7-C8-S9-H19 62°", "relative_energy_kj_per_mol": 1.6}
{"conformer": "5", "shape": "C1-O2-C3-O4 0°; O2-C3-N5-C6 177°; C7-C8-S9-H19 68°", "relative_energy_kj_per_mol": 2.0}

### COC(=O)N1CC[C@H]([N+](=O)[O-])C1

{"conformer": "1", "shape": "C1-O2-C3-O4 0°; O2-C3-N5-C6 -3°; C7-C8-N9-O10 170°", "relative_energy_kj_per_mol": 0.0}
{"conformer": "2", "shape": "C1-O2-C3-O4 1°; O2-C3-N5-C6 -177°; C7-C8-N9-O10 -2°", "relative_energy_kj_per_mol": 0.5}
{"conformer": "3", "shape": "C1-O2-C3-O4 1°; O2-C3-N5-C6 179°; C7-C8-N9-O10 -55°", "relative_energy_kj_per_mol": 3.5}
{"conformer": "4", "shape": "C1-O2-C3-O4 -1°; O2-C3-N5-C6 7°; C7-C8-N9-O10 -58°", "relative_energy_kj_per_mol": 3.7}

### COC(=O)N1CC[C@H](c2ccccc2)C1

{"conformer": "1", "shape": "C1-O2-C3-O4 0°; O2-C3-N5-C6 178°; C7-C8-C9-C10 -59°", "relative_energy_kj_per_mol": 0.0}
{"conformer": "2", "shape": "C1-O2-C3-O4 0°; O2-C3-N5-C6 3°; C7-C8-C9-C10 -58°", "relative_energy_kj_per_mol": 0.3}
{"conformer": "3", "shape": "C1-O2-C3-O4 0°; O2-C3-N5-C6 177°; C7-C8-C9-C10 13°", "relative_energy_kj_per_mol": 3.4}
{"conformer": "4", "shape": "C1-O2-C3-O4 0°; O2-C3-N5-C6 0°; C7-C8-C9-C10 -6°", "relative_energy_kj_per_mol": 3.6}
{"conformer": "5", "shape": "C1-O2-C3-O4 0°; O2-C3-N5-C6 4°; C7-C8-C9-C10 40°", "relative_energy_kj_per_mol": 3.9}

### CO[C@H]1CCN(C(C)(C)C)C1

{"conformer": "1", "shape": "C1-O2-C3-C4 79°; C5-N6-C7-C8 -63°", "relative_energy_kj_per_mol": 0.0}
{"conformer": "2", "shape": "C1-O2-C3-C4 173°; C5-N6-C7-C8 179°", "relative_energy_kj_per_mol": 0.6}
{"conformer": "3", "shape": "C1-O2-C3-C4 166°; C5-N6-C7-C8 60°", "relative_energy_kj_per_mol": 2.5}
{"conformer": "4", "shape": "C1-O2-C3-C4 70°; C5-N6-C7-C8 -60°", "relative_energy_kj_per_mol": 2.6}

### CO[C@H]1CCN(C(C)C)C1

{"conformer": "1", "shape": "C1-O2-C3-C4 78°; C5-N6-C7-C8 -60°", "relative_energy_kj_per_mol": 0.0}
{"conformer": "2", "shape": "C1-O2-C3-C4 174°; C5-N6-C7-C8 -60°", "relative_energy_kj_per_mol": 0.5}
{"conformer": "3", "shape": "C1-O2-C3-C4 -67°; C5-N6-C7-C8 -179°", "relative_energy_kj_per_mol": 6.3}
{"conformer": "4", "shape": "C1-O2-C3-C4 174°; C5-N6-C7-C8 54°", "relative_energy_kj_per_mol": 6.6}
{"conformer": "5", "shape": "C1-O2-C3-C4 174°; C5-N6-C7-C8 -169°", "relative_energy_kj_per_mol": 6.7}

### CO[C@H]1CCN(C(F)(F)F)C1

{"conformer": "1", "shape": "C1-O2-C3-C4 170°; C5-N6-C7-F8 67°", "relative_energy_kj_per_mol": 0.0}
{"conformer": "2", "shape": "C1-O2-C3-C4 80°; C5-N6-C7-F8 -59°", "relative_energy_kj_per_mol": 2.0}
{"conformer": "3", "shape": "C1-O2-C3-C4 170°; C5-N6-C7-F8 177°", "relative_energy_kj_per_mol": 4.4}
{"conformer": "4", "shape": "C1-O2-C3-C4 -66°; C5-N6-C7-F8 57°", "relative_energy_kj_per_mol": 9.5}